**Bonds broken and formed (calculated, isolated molecules, 298.15 K, bond dissociation enthalpies in kcal/mol, ±0.5 kcal/mol)**

C#CC1CSCS1 + hydrogen bromide (Br) → bromoacetylene (C#CBr) + C1CSCS1; broken C-C in C#CC1CSCS1 114.2, Br-H in hydrogen bromide (Br) 87.2; formed C-Br in bromoacetylene (C#CBr) 95.3, C-H in C1CSCS1 91.4; ΔH 201.4 - 186.7 = 14.7 kcal/mol

C#CCCCN=[N+]=[N-] + chloromethane (CCl) → methyl azide (CN=[N+]=[N-]) + C#CCCCCl; broken N-C in C#CCCCN=[N+]=[N-] 73.0, C-Cl in chloromethane (CCl) 83.6; formed N-C in methyl azide (CN=[N+]=[N-]) 71.0, C-Cl in C#CCCCCl 85.5; ΔH 156.6 - 156.5 = 0.1 kcal/mol